## Geometry, computed (gas phase, Å, at the energy minimum)

32
C12H17NOS
C 1.144 -0.598 1.747
C -2.830 -1.049 1.045
C 2.368 -0.949 -0.267
C -2.695 0.274 1.450
H 1.110 -0.013 2.664
C 1.389 -0.362 -1.267
H 2.142 -2.022 -0.190
H -2.196 2.046 -2.574
H 0.258 -0.360 1.160
C -2.266 1.238 0.543
H 4.422 -0.259 1.227
H 3.360 -0.848 -0.712
C 3.534 -0.563 1.779
H -0.127 0.738 -2.941
H -2.918 0.555 2.469
H 0.225 2.471 -2.963
H -3.160 -1.802 1.746
O 0.883 -1.027 -2.137
C -1.490 1.950 -1.746
S 1.132 1.383 -1.055
H 1.114 -1.666 2.009
H -1.877 -0.716 -2.189
H 3.503 -0.009 2.715
H -2.150 2.265 0.866
C -2.117 -0.428 -1.174
C -0.113 1.646 -2.339
H -1.463 2.916 -1.239
H -2.638 -2.424 -0.594
C -2.539 -1.397 -0.271
H 3.619 -1.634 2.016
C -1.973 0.902 -0.777
N 2.347 -0.260 1.001

Structure: CN(C)CC(=O)SCCc1ccccc1

38
C14H14BrClN2O4S2
H 0.217 0.859 -1.438
H 1.524 -0.928 2.745
C -1.311 -0.580 -3.423
C 1.225 1.852 2.214
H -0.844 -0.544 3.653
Cl 2.661 -0.891 0.311
O 2.420 -2.712 -2.706
H -1.584 2.460 2.633
C 0.198 1.299 3.227
C -0.689 2.558 3.245
C 0.637 -0.875 2.115
H 2.438 -3.675 -2.640
H 0.009 1.580 0.538
C 1.037 -0.827 -2.438
C -3.539 -0.747 -3.466
H -2.664 -0.496 -0.352
C 1.203 -2.322 -2.287
C 0.026 -0.217 -1.447
H -0.951 2.938 4.228
C 1.030 1.292 0.806
H 2.763 1.656 0.063
C 1.017 -0.266 0.770
O 0.069 -0.746 -0.133
H 2.003 -0.335 -2.396
O 1.852 1.892 -0.149
S 0.313 -0.526 -4.098
S 0.598 3.550 2.394
H 0.292 -1.888 1.922
N -3.684 -0.692 -2.148
H 0.695 1.183 4.188
C -0.430 -0.021 2.793
H -1.256 0.155 2.100
C -1.327 -0.466 -2.035
C -2.559 -0.543 -1.429
N -2.394 -0.704 -4.167
O 0.358 -3.080 -1.896
Br 3.092 1.657 2.754
H -4.444 -0.849 -4.049

Structure: O=C(O)[C@H]1Sc2ncncc2[C@H]1O[C@]1(Cl)CC[C@@H]2CS[C@]2(Br)[C@H]1O

38
C14H14BrClN2O4S2
C 2.051 -0.212 2.748
O 0.460 -0.124 0.175
C -0.458 -1.855 -2.195
H 2.497 -0.917 2.058
N 0.975 1.533 4.582
H 1.367 1.712 0.452
H 2.174 0.513 5.907
H -3.194 -0.251 -2.228
H -1.024 1.452 -3.090
H -3.056 -1.718 -3.251
C -1.125 -0.683 -2.950
C -1.882 0.885 1.151
H 0.582 -2.267 0.282
C 1.870 0.576 4.871
N 2.414 -0.304 4.038
O -2.833 1.012 0.425
C -0.681 1.811 1.122
O -1.770 -0.075 2.075
C 0.627 1.577 3.309
C 0.907 -1.684 -1.514
H -0.848 2.520 0.317
H 1.676 -1.894 -2.255
C -2.554 -1.073 -2.536
H -2.558 -0.629 2.001
H 1.348 0.582 -2.978
Cl 2.934 -0.075 -0.732
H -0.932 -0.717 -4.022
H 1.024 1.778 -1.740
S -0.545 2.735 2.692
C 0.754 0.778 -2.083
C 0.652 1.051 0.948
H -1.303 0.857 -1.466
S -1.910 -2.063 -1.131
C 1.146 0.738 2.328
Br -0.271 -3.395 -3.425
C -0.735 0.678 -2.378
O 1.071 -2.607 -0.477
C 1.150 -0.244 -1.032

Structure: O=C(O)[C@H]1Sc2ncncc2[C@H]1O[C@]1(Cl)CC[C@@H]2CS[C@]2(Br)[C@@H]1O

38
C14H14BrClN2O4S2
H -2.585 0.118 0.145
C -2.449 2.303 0.068
O 1.638 1.555 -0.901
O 1.642 -0.304 2.771
C 0.612 1.546 0.052
H 0.618 -6.471 -1.372
C -1.307 3.175 -0.414
C 0.658 -2.812 -0.649
N 1.770 -4.933 -0.635
H 0.632 -2.279 3.327
H -3.213 2.227 -0.704
H 1.297 1.932 -1.720
C 0.629 -5.411 -1.157
C -1.171 4.701 -0.389
Br -0.247 3.106 2.281
H -1.682 0.829 1.472
O 0.963 -2.414 2.429
Cl -0.832 0.500 -2.088
H -1.511 5.155 0.538
C -0.458 -3.419 -1.179
C 1.560 -1.273 2.062
S 0.668 4.483 -0.336
C 2.085 -1.313 0.641
H 2.688 -0.423 0.490
S 3.114 -2.782 0.314
N -0.483 -4.739 -1.429
H 1.063 1.176 0.971
C 1.746 -3.637 -0.381
H -1.090 2.896 -1.446
C -0.554 0.546 -0.273
H -2.913 2.715 0.963
H 1.227 -0.859 -1.283
C -1.878 0.904 0.402
H -1.353 -2.854 -1.407
C 0.912 -1.365 -0.370
H -1.532 5.245 -1.256
O -0.267 -0.751 0.141
C 0.000 2.927 0.320

Structure: O=C(O)[C@H]1Sc2ncncc2[C@H]1O[C@@]1(Cl)CC[C@H]2CS[C@]2(Br)[C@@H]1O

45
C12H22BrN3O5S2
C -0.632 -2.663 0.808
C 0.126 1.621 1.392
H 0.808 0.572 3.695
H -2.214 -1.315 -1.973
Br -3.261 1.108 -1.086
C -0.152 1.086 3.654
C -1.513 0.636 -0.226
H -2.569 -1.739 0.444
O 1.502 4.403 -1.267
H -0.861 0.596 4.314
H -2.277 -3.197 -0.471
H 1.650 -3.160 -1.759
H 0.509 2.575 1.756
H 0.933 -0.132 0.781
N 0.607 3.913 -0.609
C -1.800 -2.289 -0.098
H 1.299 -3.628 0.668
O -0.703 1.026 2.347
H -1.663 -3.066 -3.813
C -1.356 -1.503 -1.322
O -0.772 -0.222 -1.001
H -0.021 2.125 3.964
H -0.958 1.412 -2.682
N 1.273 0.762 1.119
C -0.709 1.889 0.124
H 3.314 2.964 -0.039
S -0.443 2.643 -2.623
S -0.876 -3.703 -2.939
C 2.118 1.333 0.118
C 0.908 -2.606 -1.186
H -0.994 -3.278 1.633
N 2.737 2.513 0.657
O -0.042 4.482 0.249
H 0.044 -4.372 -0.304
H 2.805 0.565 -0.241
H 0.115 -1.529 -2.871
O 1.425 1.703 -1.092
H -1.865 0.179 0.692
H 3.299 2.269 1.460
H -0.210 -1.764 1.264
C -0.250 -2.209 -2.103
C 0.251 2.413 -0.964
H 1.388 -1.682 -0.852
H -1.416 2.679 0.355
C 0.445 -3.410 0.026

Structure: CO[C@H]1N[C@H](N)O[C@](S)([N+](=O)[O-])[C@H]1[C@@H](Br)O[C@@H]1CCCC[C@H]1S

45
C12H22BrN3O5S2
H -0.972 -3.810 0.575
H 2.266 0.960 2.868
H 3.255 2.310 0.921
O 1.076 -0.051 -0.041
H 0.530 1.520 -1.238
C -1.803 -1.045 -0.928
C 4.253 -0.258 1.395
H 5.000 -1.039 1.253
N -2.067 1.414 -2.785
C 0.279 0.479 -1.040
S 0.377 -0.416 2.911
H -4.032 0.799 1.622
H 4.672 0.456 2.111
C 1.626 0.935 0.847
H 2.587 -1.629 1.303
O -1.224 2.076 -3.361
H -3.649 -0.808 1.540
C 1.906 0.211 2.158
H -1.509 -1.408 -1.916
C 2.975 -0.861 1.975
H -3.624 -1.132 -1.832
N -3.257 -1.050 -0.895
C -1.206 0.344 -0.678
H -0.691 3.344 -1.587
H -1.237 0.496 0.404
H -0.029 -1.116 1.841
H -4.914 0.085 -0.484
H 4.886 0.911 -0.313
S -1.630 3.130 -0.661
O -1.249 -1.879 0.057
O -2.851 0.651 -3.318
H -2.494 -3.502 -0.293
C 3.974 0.455 0.075
H 0.878 1.715 1.022
H -0.946 -3.513 -1.178
H 3.635 -0.271 -0.666
N -3.500 0.100 1.124
C -3.846 0.078 -0.267
C -1.434 -3.253 -0.235
C -2.111 1.468 -1.217
H 2.670 2.000 -0.705
Br 0.782 -0.424 -2.710
C 2.899 1.522 0.251
O -3.423 1.346 -0.840
H 3.170 -1.339 2.935

Structure: CO[C@H]1N[C@@H](N)O[C@](S)([N+](=O)[O-])[C@@H]1[C@H](Br)O[C@@H]1CCCC[C@@H]1S